# Calculated tautomers (isolated molecules, 298.15 K, machine-learned potential, ±2 kJ/mol)

tautomer A: tautomer B, ΔH (A to B) (kJ/mol), ΔG (A to B) (kJ/mol), B at equilibrium (%)
OC=C(CCO)CC1CCC1: O=CC(CCO)CC1CCC1, -25, -26, >99